Conformers, computed (gas phase, atoms numbered as in the SMILES, hydrogens last, ±0.004 eV):

C1=C[C@@H](c2ccco2)OOC1

{"conformer": "1", "shape": "C2-C3-C4-C5 127°", "delta_e_ev": 0.000}
{"conformer": "2", "shape": "C2-C3-C4-C5 110°", "delta_e_ev": 0.013}

CO[C@@](O)(CP(C)C)[N+](=O)[O-]

{"conformer": "1", "shape": "C1-O2-C3-O4 49°; O2-C3-O4-H15 -103°; O2-C3-C5-P6 176°; C3-C5-P6-C7 -166°; O2-C3-N9-O10 110°; hydrogen bond O4-H···O10 1.88 Å", "delta_e_ev": 0.000}
{"conformer": "2", "shape": "C1-O2-C3-O4 50°; O2-C3-O4-H15 -173°; O2-C3-C5-P6 -180°; C3-C5-P6-C7 -96°; O2-C3-N9-O10 146°", "delta_e_ev": 0.010}
{"conformer": "3", "shape": "C1-O2-C3-O4 50°; O2-C3-O4-H15 -110°; O2-C3-C5-P6 -67°; C3-C5-P6-C7 -85°; O2-C3-N9-O10 -60°; hydrogen bond O4-H···O11 1.86 Å", "delta_e_ev": 0.042}
{"conformer": "4", "shape": "C1-O2-C3-O4 -176°; O2-C3-O4-H15 -61°; O2-C3-C5-P6 -51°; C3-C5-P6-C7 -176°; O2-C3-N9-O10 80°", "delta_e_ev": 0.067}
{"conformer": "5", "shape": "C1-O2-C3-O4 50°; O2-C3-O4-H15 -123°; O2-C3-C5-P6 -59°; C3-C5-P6-C7 72°; O2-C3-N9-O10 129°; hydrogen bond O4-H···O10 1.85 Å", "delta_e_ev": 0.071}

CS[C@@H](CNC(C)=O)C(=O)NCO

{"conformer": "1", "shape": "C1-S2-C3-C4 82°; S2-C3-C4-N5 -163°; C3-C4-N5-C6 79°; C4-N5-C6-C7 -174°; S2-C3-C9-O10 -141°", "delta_e_ev": 0.000}
{"conformer": "2", "shape": "C1-S2-C3-C4 81°; S2-C3-C4-N5 -164°; C3-C4-N5-C6 79°; C4-N5-C6-C7 -173°; S2-C3-C9-O10 -140°", "delta_e_ev": 0.000}
{"conformer": "3", "shape": "C1-S2-C3-C4 62°; S2-C3-C4-N5 61°; C3-C4-N5-C6 -102°; C4-N5-C6-C7 173°; S2-C3-C9-O10 -135°", "delta_e_ev": 0.001}
{"conformer": "4", "shape": "C1-S2-C3-C4 81°; S2-C3-C4-N5 -164°; C3-C4-N5-C6 77°; C4-N5-C6-C7 -172°; S2-C3-C9-O10 -141°", "delta_e_ev": 0.011}
{"conformer": "5", "shape": "C1-S2-C3-C4 154°; S2-C3-C4-N5 41°; C3-C4-N5-C6 105°; C4-N5-C6-C7 177°; S2-C3-C9-O10 71°; hydrogen bond N11-H···O8 1.85 Å; hydrogen bond O13-H···O10 2.20 Å", "delta_e_ev": 0.034}

NNc1ccc(/C=N/O)cc1

{"conformer": "1", "shape": "H12-N1-N2-C3 35°; N1-N2-C3-C4 23°; C5-C6-C7-N8 180°; C7-N8-O9-H18 180°", "delta_e_ev": 0.000}
{"conformer": "2", "shape": "H12-N1-N2-C3 84°; N1-N2-C3-C4 -24°; C5-C6-C7-N8 0°; C7-N8-O9-H18 180°", "delta_e_ev": 0.008}
{"conformer": "3", "shape": "H12-N1-N2-C3 92°; N1-N2-C3-C4 22°; C5-C6-C7-N8 -179°; C7-N8-O9-H18 180°", "delta_e_ev": 0.042}
{"conformer": "4", "shape": "H12-N1-N2-C3 -148°; N1-N2-C3-C4 -160°; C5-C6-C7-N8 178°; C7-N8-O9-H18 180°", "delta_e_ev": 0.050}